## Computed conformers (gas phase, atoms numbered as in the SMILES, hydrogens last, ±0.4 kJ/mol)

### CN(C)[C@@H]1C[C@@H](N)C(=O)O1

| conformer | shape | relative energy (kJ/mol) |
| --- | --- | --- |
| 1 | C1-N2-C4-C5 -177°; C5-C6-N7-H21 60° | 0.0 |
| 2 | C1-N2-C4-C5 -170°; C5-C6-N7-H21 169° | 4.4 |
| 3 | C1-N2-C4-C5 -170°; C5-C6-N7-H21 56° | 7.2 |
| 4 | C1-N2-C4-C5 -72°; C5-C6-N7-H21 151° | 8.9 |
| 5 | C1-N2-C4-C5 51°; C5-C6-N7-H21 59° | 14.2 |

### CN(C)[C@@H]1C[C@H](N)C(=O)O1

| conformer | shape | relative energy (kJ/mol) |
| --- | --- | --- |
| 1 | C1-N2-C4-C5 61°; C5-C6-N7-H21 -177° | 0.0 |
| 2 | C1-N2-C4-C5 -172°; C5-C6-N7-H21 -151° | 0.3 |
| 3 | C1-N2-C4-C5 -70°; C5-C6-N7-H21 -174° | 5.6 |
| 4 | C1-N2-C4-C5 178°; C5-C6-N7-H21 -61° | 8.3 |
| 5 | C1-N2-C4-C5 -60°; C5-C6-N7-H21 -150° | 10.8 |

### C#CCC[C@@H](CC#N)CC=O

| conformer | shape | relative energy (kJ/mol) |
| --- | --- | --- |
| 1 | C2-C3-C4-C5 -54°; C3-C4-C5-C6 -178°; C4-C5-C6-C7 -177°; C4-C5-C9-C10 -60°; C5-C9-C10-O11 -3° | 0.0 |
| 2 | C2-C3-C4-C5 53°; C3-C4-C5-C6 52°; C4-C5-C6-C7 59°; C4-C5-C9-C10 71°; C5-C9-C10-O11 6° | 0.2 |
| 3 | C2-C3-C4-C5 172°; C3-C4-C5-C6 58°; C4-C5-C6-C7 59°; C4-C5-C9-C10 167°; C5-C9-C10-O11 -2° | 0.7 |
| 4 | C2-C3-C4-C5 80°; C3-C4-C5-C6 176°; C4-C5-C6-C7 -175°; C4-C5-C9-C10 -59°; C5-C9-C10-O11 -11° | 3.8 |
| 5 | C2-C3-C4-C5 -81°; C3-C4-C5-C6 65°; C4-C5-C6-C7 -180°; C4-C5-C9-C10 71°; C5-C9-C10-O11 5° | 5.0 |

### C=C[C@@H](COC)C[C@@H](Cl)C=C

| conformer | shape | relative energy (kJ/mol) |
| --- | --- | --- |
| 1 | C1-C2-C3-C4 124°; C2-C3-C4-O5 64°; C3-C4-O5-C6 -178°; C2-C3-C7-C8 63°; C3-C7-C8-Cl9 63° | 0.0 |
| 2 | C1-C2-C3-C4 121°; C2-C3-C4-O5 -177°; C3-C4-O5-C6 179°; C2-C3-C7-C8 60°; C3-C7-C8-Cl9 62° | 1.5 |
| 3 | C1-C2-C3-C4 121°; C2-C3-C4-O5 175°; C3-C4-O5-C6 68°; C2-C3-C7-C8 65°; C3-C7-C8-Cl9 63° | 2.4 |
| 4 | C1-C2-C3-C4 124°; C2-C3-C4-O5 65°; C3-C4-O5-C6 -178°; C2-C3-C7-C8 63°; C3-C7-C8-Cl9 63° | 2.8 |
| 5 | C1-C2-C3-C4 128°; C2-C3-C4-O5 -62°; C3-C4-O5-C6 179°; C2-C3-C7-C8 61°; C3-C7-C8-Cl9 63° | 4.6 |

### C=C[C@@H](COC)C[C@H](Cl)C=C

| conformer | shape | relative energy (kJ/mol) |
| --- | --- | --- |
| 1 | C1-C2-C3-C4 123°; C2-C3-C4-O5 70°; C3-C4-O5-C6 -177°; C2-C3-C7-C8 -173°; C3-C7-C8-Cl9 -58° | 0.0 |
| 2 | C1-C2-C3-C4 -110°; C2-C3-C4-O5 -169°; C3-C4-O5-C6 -178°; C2-C3-C7-C8 69°; C3-C7-C8-Cl9 -175° | 3.3 |
| 3 | C1-C2-C3-C4 117°; C2-C3-C4-O5 -175°; C3-C4-O5-C6 -180°; C2-C3-C7-C8 73°; C3-C7-C8-Cl9 -165° | 3.9 |
| 4 | C1-C2-C3-C4 115°; C2-C3-C4-O5 179°; C3-C4-O5-C6 179°; C2-C3-C7-C8 158°; C3-C7-C8-Cl9 -64° | 5.1 |
| 5 | C1-C2-C3-C4 -117°; C2-C3-C4-O5 -167°; C3-C4-O5-C6 79°; C2-C3-C7-C8 173°; C3-C7-C8-Cl9 -60° | 6.6 |

### C[Si](C)(C)c1cc(C(=O)O)no1

| conformer | shape | relative energy (kJ/mol) |
| --- | --- | --- |
| 1 | C1-Si2-C5-C6 121°; C6-C7-C8-O9 0°; C7-C8-O10-H23 0°; hydrogen bond O10-H···N11 2.12 Å | 0.0 |
| 2 | C1-Si2-C5-C6 0°; C6-C7-C8-O9 0°; C7-C8-O10-H23 180° | 2.8 |
| 3 | C1-Si2-C5-C6 120°; C6-C7-C8-O9 -179°; C7-C8-O10-H23 180° | 7.9 |